## Bonds broken and formed, calculated (gas phase, 298.15 K, bond dissociation enthalpies in kJ/mol, machine-learned potential, ±2 kJ/mol)

CC(C)(C)CC=CCC(=O)N=[N+]=[N-] + hydrogen chloride, Cl -> CC(C)(C)CCl + C=CCC(=O)N=[N+]=[N-]; broken C-C in CC(C)(C)CC=CCC(=O)N=[N+]=[N-] 427.3, Cl-H in hydrogen chloride, Cl 431.1; formed C-Cl in CC(C)(C)CCl 360.1, C-H in C=CCC(=O)N=[N+]=[N-] 465.8; ΔH 858.4 - 825.9 = 32.5 kJ/mol

CC(C)(C)CC=CCC(=O)O + bromine, BrBr -> O=C(O)CBr + CC(C)(C)CC=CBr; broken C-C in CC(C)(C)CC=CCC(=O)O 406.6, Br-Br in bromine, BrBr 192.5; formed C-Br in O=C(O)CBr 259.6, C-Br in CC(C)(C)CC=CBr 340.8; ΔH 599.1 - 600.4 = -1.3 kJ/mol

CC(C)(C)CC=CCC(F)(F)F + hydrogen, [H][H] -> CC(C)(C)CC=CCC(F)F + hydrogen fluoride, F; broken C-F in CC(C)(C)CC=CCC(F)(F)F 535.2, H-H in hydrogen, [H][H] 435.4; formed C-H in CC(C)(C)CC=CCC(F)F 425.0, F-H in hydrogen fluoride, F 570.3; ΔH 970.6 - 995.3 = -24.7 kJ/mol

CC(C)(C)CC=CCF + hydrogen sulfide, S -> methanethiol, CS + CC(C)CC=CCF; broken C-C in CC(C)(C)CC=CCF 366.1, S-H in hydrogen sulfide, S 380.5; formed C-S in methanethiol, CS 311.1, C-H in CC(C)CC=CCF 407.1; ΔH 746.6 - 718.2 = 28.4 kJ/mol